Calculated bond strengths of N#CC(O)Cc1cccs1 (isolated molecules, 298.15 K, from a machine-learned potential, ±0.5 kcal/mol)

bond: radicals formed, bond dissociation enthalpy (kcal/mol)
C-C: [C]#N + O[CH]Cc1cccs1, 113.5
C-O: N#C[CH]Cc1cccs1 + [OH], 86.5
C-C: N#C[CH]O + [CH2]c1cccs1, 64.6
C-C: [CH2]C(O)C#N + [c]1cccs1, 110.6
C-H: N#C[C](O)Cc1cccs1 + [H], 87.2
O-H: N#CC([O])Cc1cccs1 + [H], 109.0
C-H: N#CC(O)[CH]c1cccs1 + [H], 88.9
C-H: N#CC(O)Cc1[c]ccs1 + [H], 116.1
C-H: N#CC(O)Cc1c[c]cs1 + [H], 115.8
C-H: N#CC(O)Cc1cc[c]s1 + [H], 118.0